**Calculated bonds broken and formed (isolated molecules, 298.15 K, bond dissociation enthalpies in kcal/mol, from a machine-learned potential, ±0.6 kcal/mol)**

CC(=O)c1cc(Cc2ccccc2)ccn1 + hydrogen, [H][H] → CC(=O)c1cc(C)ccn1 + benzene, c1ccccc1
Broken: C-C in CC(=O)c1cc(Cc2ccccc2)ccn1 91.8, H-H in hydrogen, [H][H] 104.1
Formed: C-H in CC(=O)c1cc(C)ccn1 91.0, C-H in benzene, c1ccccc1 112.6
ΔH = 195.9 - 203.6 = -7.7 kcal/mol

CC(C#N)Oc1ccccc1 + hydrogen fluoride, F → CC(F)C#N + phenol, Oc1ccccc1
Broken: C-O in CC(C#N)Oc1ccccc1 56.0, F-H in hydrogen fluoride, F 136.3
Formed: C-F in CC(F)C#N 100.8, O-H in phenol, Oc1ccccc1 87.6
ΔH = 192.3 - 188.4 = 3.9 kcal/mol

CCN=CCSC + chloromethane, CCl → CCSC + CCN=CCl
Broken: C-C in CCN=CCSC 83.4, C-Cl in chloromethane, CCl 83.6
Formed: C-C in CCSC 81.9, C-Cl in CCN=CCl 86.6
ΔH = 167.0 - 168.5 = -1.5 kcal/mol

C#Cc1ccc(-c2ccccc2)cc1 + chlorine, ClCl → (4-chlorophenyl)acetylene, C#Cc1ccc(Cl)cc1 + chlorobenzene, Clc1ccccc1
Broken: C-C in C#Cc1ccc(-c2ccccc2)cc1 118.4, Cl-Cl in chlorine, ClCl 57.8
Formed: C-Cl in (4-chlorophenyl)acetylene, C#Cc1ccc(Cl)cc1 97.0, C-Cl in chlorobenzene, Clc1ccccc1 96.9
ΔH = 176.2 - 193.9 = -17.7 kcal/mol

O=C(c1c[nH]cn1)N(COc1ccccc1)c1nnc[nH]1 + chloromethane, CCl → methane, C + O=C(c1c[nH]cn1)N(COc1ccc(Cl)cc1)c1nnc[nH]1
Broken: H-C in O=C(c1c[nH]cn1)N(COc1ccccc1)c1nnc[nH]1 113.5, C-Cl in chloromethane, CCl 83.6
Formed: H-C in methane, C 104.7, C-Cl in O=C(c1c[nH]cn1)N(COc1ccc(Cl)cc1)c1nnc[nH]1 97.5
ΔH = 197.1 - 202.2 = -5.1 kcal/mol